## Bond dissociation enthalpy by substituent (calculated, isolated molecules, 298.15 K, ±0.02 eV)

| substituent | molecule | product | bond dissociation enthalpy (eV) |
| --- | --- | --- | --- |
| acetyl | CC(=O)CC(=O)C(=O)COc1ccccc1 | [CH2]C(C)=O + O=[C]C(=O)COc1ccccc1 | 3.364 |
| trifluoromethoxy | O=C(COc1ccccc1)C(=O)COC(F)(F)F | O=[C]C(=O)COc1ccccc1 + [CH2]OC(F)(F)F | 3.367 |
| carboxy | O=C(O)CC(=O)C(=O)COc1ccccc1 | [CH2]C(=O)O + O=[C]C(=O)COc1ccccc1 | 3.380 |
| tert-butyl | CC(C)(C)CC(=O)C(=O)COc1ccccc1 | [CH2]C(C)(C)C + O=[C]C(=O)COc1ccccc1 | 3.587 |
| H | CC(=O)C(=O)COc1ccccc1 | [CH3] + O=[C]C(=O)COc1ccccc1 | 3.603 |

| substituent | molecule | product | bond dissociation enthalpy (eV) |
| --- | --- | --- | --- |
| carboxy | O=C(O)CNC(=O)NCC(=O)O | [CH2]C(=O)O + [NH]C(=O)NCC(=O)O | 3.783 |
| carbamoyl | NC(=O)CNC(=O)NCC(=O)O | [NH]C(=O)NCC(N)=O + [CH2]C(=O)O | 3.792 |
| aminomethyl | NCCNC(=O)NCC(=O)O | [NH]C(=O)NCCN + [CH2]C(=O)O | 3.826 |
| methylsulfonyl | CS(=O)(=O)CNC(=O)NCC(=O)O | CS(=O)(=O)CNC([NH])=O + [CH2]C(=O)O | 3.843 |
| nitro | O=C(O)CNC(=O)NC[N+](=O)[O-] | [CH2]C(=O)O + [NH]C(=O)NC[N+](=O)[O-] | 3.881 |

| substituent | molecule | product | bond dissociation enthalpy (eV) |
| --- | --- | --- | --- |
| H | NC(=O)c1cccnc1 | NC(=O)c1c[c]cnc1 + [H] | 4.919 |
| formyl | NC(=O)c1cccnc1C=O | NC(=O)c1c[c]cnc1C=O + [H] | 4.928 |
| dimethylamino | CN(C)c1ncccc1C(N)=O | CN(C)c1nc[c]cc1C(N)=O + [H] | 4.953 |
| nitro | NC(=O)c1cccnc1[N+](=O)[O-] | NC(=O)c1c[c]cnc1[N+](=O)[O-] + [H] | 4.968 |
| azido | [N-]=[N+]=Nc1ncccc1C(N)=O | [N-]=[N+]=Nc1nc[c]cc1C(N)=O + [H] | 4.973 |